Computed oxidation of the C(=O)-H group with hydrogen peroxide with OO by substituent (isolated molecules, 298.15 K, ±3 kJ/mol):

substituent: molecule | product | reaction enthalpy (kJ/mol)
- methoxy: COC(C)CC=O | COC(C)CC(=O)O + O | -372.8
- 4-fluorophenyl: CC(CC=O)c1ccc(F)cc1 | CC(CC(=O)O)c1ccc(F)cc1 + O | -372.6
- 4-(trifluoromethyl)phenyl: CC(CC=O)c1ccc(C(F)(F)F)cc1 | CC(CC(=O)O)c1ccc(C(F)(F)F)cc1 + O | -372.5
- acetamido: CC(=O)NC(C)CC=O | CC(=O)NC(C)CC(=O)O + O | -372.3
- 4-cyanophenyl: CC(CC=O)c1ccc(C#N)cc1 | CC(CC(=O)O)c1ccc(C#N)cc1 + O | -372.3
- cyclobutyl: CC(CC=O)C1CCC1 | CC(CC(=O)O)C1CCC1 + O | -372.1
- tert-butyl: CC(CC=O)C(C)(C)C | CC(CC(=O)O)C(C)(C)C + O | -371.7
- cyano: CC(C#N)CC=O | CC(C#N)CC(=O)O + O | -370.7